# Bond lengths and angles, calculated (isolated molecules, atoms numbered as in the SMILES, hydrogens last)

## CO[C@]1(C=O)S[C@H](S(=O)(=O)N[Si](C)(C)CCCO)[C@@H](Cl)NC[C@@H]1C

bond	length (Å)
C1-O2	1.424
O2-C3	1.409
C3-C4	1.522
C4=O5	1.207
C3-S6	1.860
S6-C7	1.812
C7-S8	1.824
S8=O9	1.428
S8=O10	1.438
S8-N11	1.598
N11-Si12	1.779
Si12-C13	1.857
Si12-C14	1.857
Si12-C15	1.867
C15-C16	1.532
C16-C17	1.515
C17-O18	1.424
C7-C19	1.526
C19-Cl20	1.886
C19-N21	1.391
N21-C22	1.458
C22-C23	1.534
C23-C24	1.523
C23-C3	1.536

angle	value (degrees)
C1-O2-C3	120.1
O2-C3-C4	103.2
O2-C3-S6	108.1
O2-C3-C23	111.4
C4-C3-S6	101.9
C4-C3-C23	113.9
S6-C3-C23	117.1
C3-C4-O5	124.8
C3-S6-C7	100.7
S6-C7-S8	107.7
S6-C7-C19	112.1
S8-C7-C19	111.6
C7-S8-O9	107.9
C7-S8-O10	105.6

## CO[C@]1(C=O)S[C@@H](S(=O)(=O)N[Si](C)(C)CCCO)[C@H](Cl)NC[C@H]1C

bond	length (Å)
C1-O2	1.420
O2-C3	1.409
C3-C4	1.530
C4=O5	1.203
C3-S6	1.829
S6-C7	1.801
C7-S8	1.792
S8=O9	1.436
S8=O10	1.432
S8-N11	1.609
N11-Si12	1.784
Si12-C13	1.859
Si12-C14	1.855
Si12-C15	1.867
C15-C16	1.533
C16-C17	1.515
C17-O18	1.426
C7-C19	1.567
C19-Cl20	1.789
C19-N21	1.428
N21-C22	1.459
C22-C23	1.533
C23-C24	1.530
C23-C3	1.543

angle	value (degrees)
C1-O2-C3	115.7
O2-C3-C4	109.6
O2-C3-S6	113.0
O2-C3-C23	104.6
C4-C3-S6	106.8
C4-C3-C23	109.1
S6-C3-C23	113.6
C3-C4-O5	124.4
C3-S6-C7	97.9
S6-C7-S8	107.7
S6-C7-C19	111.5
S8-C7-C19	109.7
C7-S8-O9	106.0
C7-S8-O10	107.1